Conformers, computed (gas phase, atoms numbered as in the SMILES, hydrogens last, ±0.1 kcal/mol)

C=C[C@@]1(Cl)C[C@@H]2[C@@H](Cl)CCN[C@@H]2C[C@]1(C)NC:

conformer	shape	ΔE (kcal/mol)
1	C1-C2-C3-Cl4 -8°; C13-C14-N16-C17 65°; C2 on C3 axial; Cl4 on C3 equatorial; C7 on C6 equatorial; N11 on C12 axial; C15 on C14 equatorial; N16 on C14 axial; C5 on C6 axial; Cl8 on C7 axial; C13 on C12 equatorial; hydrogen bond N11-H···N16 2.18 Å	0.00
2	C1-C2-C3-Cl4 131°; C13-C14-N16-C17 67°; C2 on C3 axial; Cl4 on C3 equatorial; C7 on C6 equatorial; N11 on C12 axial; C15 on C14 equatorial; N16 on C14 axial; C5 on C6 axial; Cl8 on C7 axial; C13 on C12 equatorial; hydrogen bond N11-H···N16 2.17 Å	3.10
3	C1-C2-C3-Cl4 -7°; C13-C14-N16-C17 147°; C2 on C3 axial; Cl4 on C3 equatorial; C7 on C6 equatorial; N11 on C12 axial; C15 on C14 equatorial; N16 on C14 axial; C5 on C6 axial; Cl8 on C7 axial; C13 on C12 equatorial; hydrogen bond N11-H···N16 2.22 Å	3.85
4	C1-C2-C3-Cl4 1°; C13-C14-N16-C17 66°	5.59

C=C[C@@]1(Cl)C[C@@H]2[C@H](C[C@@]1(C)NC)NCC[C@@H]2Cl:

conformer	shape	ΔE (kcal/mol)
1	C1-C2-C3-Cl4 -1°; C8-C9-N11-C12 -75°; C2 on C3 equatorial; Cl4 on C3 axial; C16 on C6 equatorial; N13 on C7 axial; C10 on C9 equatorial; N11 on C9 axial; C5 on C6 axial; C8 on C7 equatorial; Cl17 on C16 equatorial; hydrogen bond N11-H···N13 2.11 Å	0.00
2	C1-C2-C3-Cl4 -112°; C8-C9-N11-C12 -72°; C2 on C3 equatorial; Cl4 on C3 axial; C16 on C6 equatorial; N13 on C7 axial; C10 on C9 equatorial; N11 on C9 axial; C5 on C6 axial; C8 on C7 equatorial; Cl17 on C16 equatorial; hydrogen bond N11-H···N13 2.17 Å	1.01
3	C1-C2-C3-Cl4 11°; C8-C9-N11-C12 -147°; C2 on C3 equatorial; Cl4 on C3 axial; C16 on C6 equatorial; N13 on C7 axial; C10 on C9 equatorial; N11 on C9 axial; C5 on C6 axial; C8 on C7 equatorial; Cl17 on C16 equatorial; hydrogen bond N13-H···N11 2.23 Å	1.76
4	C1-C2-C3-Cl4 -119°; C8-C9-N11-C12 -153°; C2 on C3 equatorial; Cl4 on C3 axial; C16 on C6 equatorial; N13 on C7 axial; C10 on C9 equatorial; N11 on C9 axial; C5 on C6 axial; C8 on C7 equatorial; Cl17 on C16 equatorial; hydrogen bond N13-H···N11 2.20 Å	1.86
5	C1-C2-C3-Cl4 136°; C8-C9-N11-C12 -73°; C2 on C3 equatorial; Cl4 on C3 axial; C16 on C6 equatorial; N13 on C7 axial; C10 on C9 equatorial; N11 on C9 axial; C5 on C6 axial; C8 on C7 equatorial; Cl17 on C16 equatorial; hydrogen bond N11-H···N13 2.13 Å	2.91